Bonds broken and formed (calculated, gas phase, 298.15 K, bond dissociation enthalpies in kJ/mol, ±2 kJ/mol):

C=CNCc1nncs1 + C → C=CNCC + c1nncs1: ΔH 28.8 kJ/mol
  broken: C-C in C=CNCc1nncs1 409.3, C-H in C 438.0
  formed: C-C in C=CNCC 340.6, C-H in c1nncs1 477.9